Reaction enthalpies from bond strengths (computed, gas phase, 298.15 K, bond dissociation enthalpies in kJ/mol, from a machine-learned potential, ±1.8 kJ/mol):

OC1CCCC1S + [H][H] (hydrogen) → SC1CCCC1 (mercaptocyclopentane) + O (water); broken C-O in OC1CCCC1S 396, H-H in [H][H] (hydrogen) 435; formed C-H in SC1CCCC1 (mercaptocyclopentane) 402, O-H in O (water) 496; ΔH 831 - 898 = -67 kJ/mol